Vibrations of Cc1nnc(C(=O)S(=O)(=O)c2ccnc3nnccc23)c(Cl)c1O, C13H8ClN5O4S (calculated, gas phase, harmonic):

Vibrational wavenumbers, cm⁻¹: 14, 20, 41, 53, 66, 106, 112, 122, 130, 159, 174, 179, 215, 228, 257, 271, 286, 297, 305, 317, 347, 374, 408, 465, 468, 476, 500, 510, 525, 535, 554, 569, 576, 589, 624, 634, 674, 679, 705, 729, 783, 826, 838, 852, 857, 866, 883, 891, 991, 999, 1002, 1015, 1044, 1062, 1089, 1090, 1132, 1167, 1187, 1206, 1213, 1238, 1278, 1298, 1308, 1330, 1390, 1409, 1414, 1417, 1432, 1441, 1462, 1485, 1486, 1516, 1563, 1580, 1615, 1624, 1641, 1790, 3053, 3120, 3169, 3177, 3207, 3221, 3221, 3736
Zero-point energy: 5.697 eV
Entropy at 298.15 K (vibrations below 60 cm^-1 counted as 60): 619.4 J/(mol K)
Rotational constants (GHz): 0.350, 0.143, 0.129